## Bonds broken and formed, calculated (isolated molecules, 298.15 K, bond dissociation enthalpies in kcal/mol, machine-learned potential, ±0.4 kcal/mol)

PCCCl + CCl (chloromethane) -> C (methane) + PC(Cl)CCl
Broken: H-C in PCCCl 96.8, C-Cl in CCl (chloromethane) 83.6
Formed: H-C in C (methane) 104.7, C-Cl in PC(Cl)CCl 78.1
ΔH = 180.4 - 182.8 = -2.4 kcal/mol